Calculated reaction energies (gas phase, 298.15 K, from a machine-learned potential, ±0.7 kcal/mol):

reaction	type	heat of reaction (kcal/mol)	Gibbs energy of reaction (kcal/mol)
CC(=O)NCOC(=O)C(O)N(C)C + chlorine, ClCl ⇌ CC(=O)NCOC(=O)C(O)(Cl)N(C)C + hydrogen chloride, Cl	chlorination of a saturated carbon	-28.9	-27.7
CC(=O)NCOC(=O)C(O)N(C)C + methane, C ⇌ CC(=O)NCOC(C)=O + CN(C)CO	exchange of groups with methane	3.4	0.0
CC(=O)NCOC(=O)C(O)N(C)C ⇌ CC(=O)NCOC(=O)C(=O)N(C)C + hydrogen, [H][H]	loss of hydrogen from the alcohol	7.0	-3.0
CC(=O)NCOC(=O)C(O)N(C)C + water, O ⇌ CC(=O)NCO + CN(C)C(O)C(=O)O	hydrolysis of the C(=O)-O bond	0.9	-0.3
CC(=O)NCOC(=O)C(O)N(C)C + chlorine, ClCl ⇌ CC(=O)NC(Cl)OC(=O)C(O)N(C)C + hydrogen chloride, Cl	chlorination of a saturated carbon	-26.6	-26.3
CC(=O)NCOC(=O)C(O)N(C)C + water, O ⇌ acetic acid, CC(=O)O + CN(C)C(O)C(=O)OCN	hydrolysis of the C(=O)-N bond	3.4	1.6
CC(=O)NCOC(=O)C(O)O + water, O ⇌ CC(=O)NCO + O=C(O)C(O)O	hydrolysis of the C(=O)-O bond	3.6	2.0
CC(=O)NCOC(=O)C(O)O ⇌ CC(=O)NCOC(=O)C(=O)O + hydrogen, [H][H]	loss of hydrogen from the alcohol	10.1	1.6
CC(=O)NCOC(=O)C(O)O + chlorine, ClCl ⇌ CC(=O)NCOC(=O)C(O)(O)Cl + hydrogen chloride, Cl	chlorination of a saturated carbon	-31.4	-30.4
CC(=O)NCOC(=O)C(O)O + chlorine, ClCl ⇌ CC(=O)NC(Cl)OC(=O)C(O)O + hydrogen chloride, Cl	chlorination of a saturated carbon	-25.5	-25.4
CC(=O)NCOC(=O)C(O)O + water, O ⇌ acetic acid, CC(=O)O + NCOC(=O)C(O)O	hydrolysis of the C(=O)-N bond	3.5	1.8
CC(=O)NCOC(=O)C(O)O + methane, C ⇌ CC(=O)NCOC=O + CC(O)O	exchange of groups with methane	4.2	2.1
CC(=O)NCOC(=O)C(O)S ⇌ CC(=O)NCOC(=O)C(=O)S + hydrogen, [H][H]	loss of hydrogen from the alcohol	15.4	7.0
CC(=O)NCOC(=O)C(O)S + water, O ⇌ CC(=O)NCO + O=C(O)C(O)S	hydrolysis of the C(=O)-O bond	2.4	0.8
CC(=O)NCOC(=O)C(O)S + water, O ⇌ acetic acid, CC(=O)O + NCOC(=O)C(O)S	hydrolysis of the C(=O)-N bond	2.8	1.1
CC(=O)NCOC(=O)C(O)S + chlorine, ClCl ⇌ CC(=O)NC(Cl)OC(=O)C(O)S + hydrogen chloride, Cl	chlorination of a saturated carbon	-26.9	-26.3
CC(=O)NCOC(=O)C(O)S + methane, C ⇌ CC(=O)NCOC(C)=O + OCS	exchange of groups with methane	1.7	-1.3
CC(=O)NCOC(=O)C(O)S + chlorine, ClCl ⇌ CC(=O)NCOC(=O)C(O)(S)Cl + hydrogen chloride, Cl	chlorination of a saturated carbon	-25.7	-24.9
CC(=O)NCOC(=O)C(O)S(C)(=O)=O + methane, C ⇌ CC(=O)NCOC=O + CC(O)S(C)(=O)=O	exchange of groups with methane	3.8	-0.2
CC(=O)NCOC(=O)C(O)S(C)(=O)=O + chlorine, ClCl ⇌ CC(=O)NC(Cl)OC(=O)C(O)S(C)(=O)=O + hydrogen chloride, Cl	chlorination of a saturated carbon	-25.1	-25.6
CC(=O)NCOC(=O)C(O)S(C)(=O)=O + chlorine, ClCl ⇌ CS(=O)(=O)C(O)C(=O)OCNC(=O)CCl + hydrogen chloride, Cl	chlorination of a saturated carbon	-25.0	-24.9
CC(=O)NCOC(=O)C(O)S(C)(=O)=O + water, O ⇌ acetic acid, CC(=O)O + CS(=O)(=O)C(O)C(=O)OCN	hydrolysis of the C(=O)-N bond	3.5	0.3
CC(=O)NCOC(=O)C(O)S(C)(=O)=O ⇌ CC(=O)NCOC(=O)C(=O)S(C)(=O)=O + hydrogen, [H][H]	loss of hydrogen from the alcohol	31.7	21.1
CC(=O)NCOC(=O)C(O)S(C)(=O)=O + water, O ⇌ CC(=O)NCO + CS(=O)(=O)C(O)C(=O)O	hydrolysis of the C(=O)-O bond	3.1	0.5
CC(=O)NCOC(=O)C(O)[N+](=O)[O-] + water, O ⇌ CC(=O)NCO + O=C(O)C(O)[N+](=O)[O-]	hydrolysis of the C(=O)-O bond	3.2	1.6
CC(=O)NCOC(=O)C(O)[N+](=O)[O-] + chlorine, ClCl ⇌ CC(=O)NCOC(=O)C(O)(Cl)[N+](=O)[O-] + hydrogen chloride, Cl	chlorination of a saturated carbon	-23.9	-22.8
CC(=O)NCOC(=O)C(O)[N+](=O)[O-] + chlorine, ClCl ⇌ CC(=O)NC(Cl)OC(=O)C(O)[N+](=O)[O-] + hydrogen chloride, Cl	chlorination of a saturated carbon	-25.8	-25.3
CC(=O)NCOC(=O)C(O)[N+](=O)[O-] + methane, C ⇌ CC(=O)NCOC(C)=O + O=[N+]([O-])CO	exchange of groups with methane	-1.1	-4.3
CC(=O)NCOC(=O)C(O)[N+](=O)[O-] + methane, C ⇌ ethane, CC + O=CNCOC(=O)C(O)[N+](=O)[O-]	exchange of groups with methane	9.6	9.3
CC(=O)NCOC(=O)C(O)[N+](=O)[O-] + 3 hydrogen, [H][H] ⇌ CC(=O)NCOC(=O)C(N)O + 2 water, O	reduction of the nitro group with hydrogen	-110.5	-107.2
CC(=O)NCOC(=O)C(O)[N+](=O)[O-] ⇌ CC(=O)NCOC(=O)C(=O)[N+](=O)[O-] + hydrogen, [H][H]	loss of hydrogen from the alcohol	28.7	19.7
CC(=O)NCOC(=O)C(O)[N+](=O)[O-] + water, O ⇌ acetic acid, CC(=O)O + NCOC(=O)C(O)[N+](=O)[O-]	hydrolysis of the C(=O)-N bond	2.6	0.8
CC(=O)OC(O)C(=O)OCBr + ammonia, N ⇌ CC(=O)OC(O)C(=O)OCN + hydrogen bromide, Br	exchange of bromine for amino	-4.1	-4.2
CC(=O)OC(O)C(=O)OCBr + methane, C ⇌ ethane, CC + O=COC(O)C(=O)OCBr	exchange of groups with methane	10.7	9.7
CC(=O)OC(O)C(=O)OCBr + hydrogen chloride, Cl ⇌ CC(=O)OC(O)C(=O)OCCl + hydrogen bromide, Br	exchange of bromine for chlorine	1.5	0.7
CC(=O)OC(O)C(=O)OCBr + water, O ⇌ acetic acid, CC(=O)O + O=C(OCBr)C(O)O	hydrolysis of the C(=O)-O bond	0.7	-1.8
CC(=O)OC(O)C(=O)OCBr + chlorine, ClCl ⇌ CC(=O)OC(O)(Cl)C(=O)OCBr + hydrogen chloride, Cl	chlorination of a saturated carbon	-26.4	-25.7
CC(=O)OC(O)C(=O)OCBr ⇌ CC(=O)OC(=O)C(=O)OCBr + hydrogen, [H][H]	loss of hydrogen from the alcohol	19.0	9.8
CC(=O)OC(O)C(=O)OCBr + water, O ⇌ CC(=O)OC(O)C(=O)O + OCBr	hydrolysis of the C(=O)-O bond	-0.8	-2.2
CC(=O)OC(O)C(=O)OCBr + chlorine, ClCl ⇌ CC(=O)OC(O)C(=O)OC(Cl)Br + hydrogen chloride, Cl	chlorination of a saturated carbon	-25.2	-24.7
CC(=O)OC(O)C(=O)OCC#N + chlorine, ClCl ⇌ CC(=O)OC(O)(Cl)C(=O)OCC#N + hydrogen chloride, Cl	chlorination of a saturated carbon	-27.0	-25.7
CC(=O)OC(O)C(=O)OCC#N + water, O ⇌ CC(=O)OC(O)C(=O)O + N#CCO	hydrolysis of the C(=O)-O bond	1.4	0.6
CC(=O)OC(O)C(=O)OCC#N ⇌ CC(=O)OC(=O)C(=O)OCC#N + hydrogen, [H][H]	loss of hydrogen from the alcohol	19.9	11.2
CC(=O)OC(O)C(=O)OCC#N + water, O ⇌ CC(=O)OC(O)C(=O)OCC(N)=O	addition of water to the C≡N bond	-24.5	-12.4
CC(=O)OC(O)C(=O)OCC#N + chlorine, ClCl ⇌ N#CCOC(=O)C(O)OC(=O)CCl + hydrogen chloride, Cl	chlorination of a saturated carbon	-21.1	-19.8
CC(=O)OC(O)C(=O)OCC#N + water, O ⇌ acetic acid, CC(=O)O + N#CCOC(=O)C(O)O	hydrolysis of the C(=O)-O bond	1.6	-0.4
CC(=O)OC(O)C(=O)OCC#N + methane, C ⇌ CC(=O)OC(C)O + N#CCOC=O	exchange of groups with methane	1.4	-0.8
CC(=O)OC(O)C(=O)OCC#N + methane, C ⇌ ethane, CC + N#CCOC(=O)C(O)OC=O	exchange of groups with methane	11.9	11.3
CC(=O)OC(O)C(=O)OCC(C)(C)C + methane, C ⇌ ethane, CC + CC(C)(C)COC(=O)C(O)OC=O	exchange of groups with methane	10.5	9.9
CC(=O)OC(O)C(=O)OCC(C)(C)C + chlorine, ClCl ⇌ CC(=O)OC(O)(Cl)C(=O)OCC(C)(C)C + hydrogen chloride, Cl	chlorination of a saturated carbon	-28.8	-27.9
CC(=O)OC(O)C(=O)OCC(C)(C)C ⇌ CC(=O)OC(=O)C(=O)OCC(C)(C)C + hydrogen, [H][H]	loss of hydrogen from the alcohol	18.6	9.4
CC(=O)OC(O)C(=O)OCC(C)(C)C + water, O ⇌ CC(=O)OC(O)C(=O)O + CC(C)(C)CO	hydrolysis of the C(=O)-O bond	5.0	3.5
CC(=O)OC(O)C(=O)OCC(C)(C)C + chlorine, ClCl ⇌ CC(=O)OC(O)C(=O)OCC(C)(C)CCl + hydrogen chloride, Cl	chlorination of a saturated carbon	-27.8	-26.7
CC(=O)OC(O)C(=O)OCC(C)(C)C + water, O ⇌ acetic acid, CC(=O)O + CC(C)(C)COC(=O)C(O)O	hydrolysis of the C(=O)-O bond	1.1	-1.1
CC(=O)OC(O)C(=O)OCC(C)(C)C + methane, C ⇌ ethane, CC + CC(=O)OC(O)C(=O)OCC(C)C	exchange of groups with methane	4.8	3.3